Distorted molecules: computed positions (nm) and forces (kJ/mol/nm, ±9); atoms in the order of the SMILES, hydrogens last

C/C=C/CCC#N

Energy above the relaxed shape: 608.4 kJ/mol

atom x y z Fx Fy Fz
C1 0.1474 -0.2341 -0.0401 2914 13711 -16575
C2 0.1357 -0.0877 -0.0085 4231 -5180 8285
C3 0.0461 -0.0061 -0.0311 -7592 5422 -5263
C4 -0.0057 0.1308 0.0340 -1352 -535 -7390
C5 -0.1445 0.1373 0.0788 -5481 1510 1028
C6 -0.2497 0.1157 -0.0350 9226 2139 11770
N7 -0.3094 0.1038 -0.1230 -7453 -1538 -10484
H8 0.2674 -0.2267 -0.0908 -2524 -651 1391
H9 0.1580 -0.2927 0.0200 953 -11301 11740
H10 0.1037 -0.2433 -0.1421 -590 -1136 1168
H11 0.1714 -0.0794 0.1062 261 400 -2207
H12 -0.0087 -0.0325 -0.1318 402 733 1653
H13 0.0038 0.2222 -0.0402 502 -1903 1370
H14 0.0476 0.1369 0.1116 4377 1317 5761
H15 -0.1823 0.2483 0.1398 1475 -2956 -2083
H16 -0.1781 0.0649 0.1546 651 -35 -164

CC(=O)OC/N=C/[N+](=O)[O-]

Energy above the relaxed shape: 648.0 kJ/mol

atom x y z Fx Fy Fz
C1 0.2533 -0.0871 -0.0082 1708 8300 5137
C2 0.1346 -0.0077 0.0732 14520 3753 -35735
O3 0.0954 -0.0201 0.1622 -13764 -4316 32589
O4 0.0841 0.0892 -0.0320 222 -109 2245
C5 -0.0293 0.1660 0.0302 2963 -8434 3607
N6 -0.1442 0.0925 0.0032 -2806 451 857
C7 -0.1597 -0.0245 -0.0353 1390 3741 -145
N8 -0.2889 -0.0738 -0.0734 -273 5403 3801
O9 -0.3905 -0.0162 -0.0463 -1413 1652 -474
O10 -0.2780 -0.1843 -0.0936 -143 -9351 -3084
H11 0.3308 0.0145 -0.0230 -2154 -2904 -576
H12 0.2233 -0.1369 -0.0869 -1085 -2383 -3625
H13 0.3015 -0.1235 0.0760 981 -2172 826
H14 0.0008 0.1660 0.1407 -1216 957 -1506
H15 -0.0300 0.2388 -0.0287 -205 6828 -3575
H16 -0.0850 -0.0909 -0.0621 1275 -1416 -341